Computed bond dissociation enthalpies of O=CC=COCCCl (isolated molecules, 298.15 K, ±0.5 kcal/mol):

bond  radicals formed         bond dissociation enthalpy (kcal/mol)
C-O   [O]C=CC=O + [CH2]CCl    67.1
C-Cl  [CH2]COC=CC=O + [Cl]    83.8
C-C   [CH2]OC=CC=O + [CH2]Cl  87.3
C-H   O=[C]C=COCCCl + [H]     89.7
C-H   O=CC=CO[CH]CCl + [H]    96.4
C-H   O=CC=COC[CH]Cl + [H]    98.3
C-C   [CH]=O + [CH]=COCCCl    100.7
C-O   [CH]=CC=O + [O]CCCl     103.7
C-H   O=CC=[C]OCCCl + [H]     111.0
C-H   O=C[C]=COCCCl + [H]     114.1